Calculated bonds broken and formed (gas phase, 298.15 K, bond dissociation enthalpies in kJ/mol, ±2 kJ/mol)

NCc1nc(C=O)co1 + O (water) → NO (hydroxylamine) + Cc1nc(C=O)co1: ΔH 158.7 kJ/mol
  broken: N-C in NCc1nc(C=O)co1 310.1, O-H in O (water) 496.4
  formed: N-O in NO (hydroxylamine) 265.9, C-H in Cc1nc(C=O)co1 381.9